Geometry and vibrations (calculated, isolated molecules, Å, at the energy minimum)

OCC[C@@H]1CCC[C@H]2OCN[C@@H]12, C9H17NO2:

29
C9H17NO2
H -1.7699 1.1795 -1.7142
C 0.5128 -0.0318 0.6238
O -0.2635 -0.0604 -2.3851
C -0.5493 -1.3698 -1.9008
H -1.1672 -1.9156 -2.6131
N -1.2415 -1.2424 -0.6256
H 2.0338 1.0762 -1.3953
C 1.4955 1.8152 -0.7985
H 0.3994 -1.8917 -1.7689
H -0.3558 2.9013 -0.8824
H 1.1199 -0.7744 0.0967
H 1.3239 -0.6883 2.4876
C -0.5262 -1.7442 2.2731
C -0.7499 0.8872 -1.4339
H -1.5861 0.4863 0.5362
H -1.5779 -1.5099 2.0776
C 1.2865 1.2859 0.6117
H -0.4560 -2.0613 3.3131
H 2.2418 1.1358 1.1177
H -0.1103 0.3137 2.6518
H 2.1011 2.7216 -0.7811
H 0.2562 2.4509 -2.4674
H 0.7362 2.0313 1.1977
C 0.3319 -0.5030 2.0698
H -0.4616 -2.6292 0.5980
O -0.1153 -2.8371 1.4778
H -2.2385 -1.2165 -0.7996
C 0.1475 2.1056 -1.4390
C -0.8174 0.0851 -0.1277

Vibrational wavenumbers, cm⁻¹: 74, 92, 141, 158, 187, 203, 259, 289, 353, 372, 389, 446, 478, 556, 608, 668, 714, 740, 808, 830, 867, 888, 898, 908, 916, 950, 989, 994, 1030, 1051, 1067, 1087, 1097, 1113, 1119, 1130, 1150, 1163, 1202, 1215, 1228, 1264, 1270, 1285, 1305, 1320, 1338, 1353, 1372, 1385, 1390, 1394, 1406, 1411, 1415, 1422, 1456, 1468, 1479, 1483, 1496, 1502, 1512, 1549, 2976, 3001, 3003, 3010, 3031, 3031, 3043, 3045, 3062, 3066, 3074, 3088, 3089, 3094, 3094, 3518, 3670
Zero-point energy: 691.4 kJ/mol
Entropy at 298.15 K (vibrations below 60 cm^-1 counted as 60): 425.2 J/(mol K)
Rotational constants (GHz): 1.416, 0.811, 0.591

NC(=O)c1cc2nc[nH]c2c(C(=O)c2conn2)n1, C10H6N6O3:

25
C10H6N6O3
C 1.8705 -0.5261 -0.2887
N -2.2030 -2.9805 -0.5201
H -1.1170 -4.7380 -0.9719
H -1.9072 3.9178 0.4091
H 1.3873 2.0838 1.2936
O 3.3897 2.4932 1.0613
C -1.1249 -3.6835 -0.7520
H -0.5475 2.9147 0.0036
C -1.7301 -1.7009 -0.2996
H -3.4661 -0.4398 0.0816
N -1.4732 3.0138 0.3764
O -3.4826 1.9866 0.6203
O 2.4321 -1.5343 -0.6830
N -0.2600 0.6356 0.0471
C -1.6021 0.6194 0.1340
N 0.0353 -2.9609 -0.6964
H 0.9819 -3.2587 -0.8629
C 0.3887 -0.4989 -0.2097
C 2.6411 0.6490 0.1421
C -2.3939 -0.5149 -0.0156
N 4.4806 1.7737 0.3805
N 3.9999 0.7418 -0.1086
C -2.2888 1.9303 0.3971
C 2.3172 1.7549 0.8685
C -0.3278 -1.6778 -0.4066

Vibrational wavenumbers, cm⁻¹: 40, 51, 68, 86, 106, 140, 175, 198, 205, 260, 279, 313, 338, 364, 387, 420, 452, 483, 522, 551, 580, 591, 617, 622, 654, 681, 686, 705, 769, 796, 797, 816, 822, 910, 916, 947, 949, 954, 960, 1012, 1078, 1093, 1113, 1122, 1159, 1235, 1290, 1298, 1320, 1340, 1356, 1403, 1412, 1446, 1500, 1511, 1520, 1577, 1602, 1621, 1655, 1713, 1768, 3232, 3258, 3298, 3600, 3642, 3739
Zero-point energy: 443.4 kJ/mol
Entropy at 298.15 K (vibrations below 60 cm^-1 counted as 60): 513.5 J/(mol K)
Rotational constants (GHz): 0.513, 0.314, 0.197

C=C[C@@H]1SC[C@@H](C(=O)Oc2ccccc2)[C@H]2C[C@@H](B(O)O)C[C@@H]21, C17H21BO4S:

44
C17H21BO4S
H -1.0848 -0.6327 0.5634
B -2.2539 -2.3926 -1.4841
C -3.0431 -0.3021 -0.2250
C 0.3901 2.3739 0.5011
O 2.5095 0.7257 -0.2104
C -1.1395 0.9611 -0.8717
H -0.6021 -0.5152 -2.3874
O 1.0348 -0.9242 -0.5776
S -0.1188 1.6194 2.0639
C 0.3073 1.4007 -0.6811
H 4.4596 -0.0017 -1.7782
H -1.7143 1.8866 -0.9871
H -4.0500 -3.0097 -1.9058
C -1.7254 0.2216 0.3347
C -2.6355 -0.8549 -1.6196
H 0.6535 1.9338 -1.5740
H -0.3567 -2.1643 -1.0064
C -1.4703 0.0662 -2.0799
H -4.0522 1.5758 3.0811
C 1.2749 0.2518 -0.4862
H 6.2891 -2.6658 1.0502
H -3.5032 -1.0531 0.4197
C 3.4702 -0.8098 1.3646
C -3.8197 2.3314 2.3418
H -2.5501 2.9949 0.8232
O -1.0245 -2.8456 -1.1451
C -2.7546 2.2161 1.5495
C 4.4831 -0.4845 -0.8123
C 4.4870 -1.6963 1.6976
H -3.4803 -0.7598 -2.3060
H 1.4105 2.7118 0.6640
C 5.5002 -1.9770 0.7856
C 5.4975 -1.3717 -0.4657
H -4.4797 3.1841 2.2772
H -2.0930 0.4178 2.4412
H 4.4868 -2.1672 2.6701
H -1.7599 0.6757 -2.9354
H 6.2830 -1.5884 -1.1752
C 3.4890 -0.2203 0.1116
H -3.7526 0.5226 -0.3266
H 2.6705 -0.5758 2.0534
C -1.8044 1.0625 1.6083
O -3.2011 -3.3685 -1.6518
H -0.2271 3.2476 0.2905

Vibrational wavenumbers, cm⁻¹: 20, 25, 40, 59, 68, 71, 78, 92, 110, 126, 165, 186, 228, 243, 255, 270, 274, 299, 327, 350, 359, 399, 405, 418, 426, 492, 509, 510, 530, 539, 588, 620, 622, 643, 657, 691, 702, 714, 722, 734, 756, 758, 796, 806, 830, 842, 844, 885, 916, 928, 938, 945, 948, 962, 984, 995, 1005, 1011, 1014, 1020, 1025, 1044, 1051, 1060, 1080, 1086, 1093, 1104, 1125, 1144, 1168, 1173, 1180, 1194, 1202, 1221, 1224, 1231, 1241, 1251, 1271, 1288, 1307, 1314, 1317, 1322, 1332, 1337, 1348, 1364, 1380, 1390, 1398, 1420, 1448, 1464, 1474, 1491, 1508, 1521, 1529, 1644, 1650, 1685, 1791, 3007, 3018, 3028, 3039, 3055, 3060, 3061, 3065, 3085, 3103, 3132, 3142, 3155, 3188, 3194, 3202, 3209, 3215, 3237, 3756, 3903
Zero-point energy: 948.0 kJ/mol
Entropy at 298.15 K (vibrations below 60 cm^-1 counted as 60): 633.0 J/(mol K)
Rotational constants (GHz): 0.343, 0.167, 0.130

C=C[C@@H]1SC[C@@H](C(=O)Oc2ccccc2)[C@H]2C[C@H](B(O)O)C[C@@H]21, C17H21BO4S:

44
C17H21BO4S
H -1.2036 2.9240 0.3320
C -1.2648 -3.8325 -0.8291
H 3.1695 -0.2677 0.5952
H 0.6672 2.1654 -0.8025
H -0.3778 1.4916 2.7822
C 0.7768 -0.0414 -2.2290
C -1.8398 -5.0654 -0.5472
S 2.0830 -0.9452 -1.3643
H 1.1964 0.8350 -2.7239
H 2.8671 2.0023 -1.4584
H 5.1391 2.4946 -0.7686
H 0.8458 -0.1488 1.1326
C 4.5842 1.6874 -0.3130
O 0.8166 4.2782 3.3910
C -0.0070 2.2171 2.0493
H 1.6392 3.7885 3.3936
O -1.3841 4.2691 2.6166
H -5.0136 -4.4467 -1.5629
C -3.4031 -3.0355 -1.6382
O -1.4914 -1.6145 -1.7315
C -2.0603 -2.8354 -1.3713
C 3.3359 1.4051 -0.6839
H -1.3772 5.1094 3.0806
H -0.2202 -3.6357 -0.6334
C 1.4449 1.8172 1.7133
C 2.5304 0.2929 -0.0905
C -0.8090 1.9917 0.7342
H 1.9984 2.6587 1.2839
O -1.2443 -1.0599 0.4404
C -3.9669 -4.2760 -1.3559
H -1.2324 -5.8525 -0.1240
C 0.1908 1.3514 -0.2432
C -0.3587 0.3981 -1.2972
H -3.9873 -2.2325 -2.0633
H 5.0844 1.1087 0.4530
H -1.6534 1.3316 0.9162
C 1.2700 0.7353 0.6525
C -3.1882 -5.2897 -0.8103
H -3.6283 -6.2518 -0.5919
H 2.0017 1.4630 2.5834
B -0.1814 3.6357 2.7068
H 0.4159 -0.7228 -2.9959
H -1.1050 0.9157 -1.9097
C -1.0596 -0.8136 -0.7177

Vibrational wavenumbers, cm⁻¹: 16, 19, 22, 25, 51, 65, 73, 86, 108, 116, 134, 179, 216, 227, 233, 272, 284, 288, 335, 348, 355, 397, 405, 418, 430, 449, 492, 510, 533, 539, 558, 588, 600, 622, 637, 652, 670, 694, 702, 721, 753, 760, 802, 818, 833, 842, 844, 881, 915, 918, 935, 938, 951, 972, 983, 989, 1003, 1013, 1020, 1027, 1029, 1034, 1044, 1061, 1069, 1091, 1093, 1101, 1118, 1156, 1165, 1172, 1174, 1184, 1196, 1222, 1231, 1235, 1247, 1256, 1283, 1289, 1308, 1315, 1318, 1322, 1334, 1338, 1348, 1366, 1381, 1389, 1395, 1418, 1427, 1463, 1473, 1491, 1504, 1513, 1529, 1644, 1649, 1684, 1812, 2996, 3007, 3015, 3023, 3052, 3057, 3062, 3069, 3077, 3124, 3129, 3141, 3155, 3186, 3193, 3202, 3208, 3214, 3235, 3850, 3886
Zero-point energy: 945.2 kJ/mol
Entropy at 298.15 K (vibrations below 60 cm^-1 counted as 60): 643.5 J/(mol K)
Rotational constants (GHz): 0.373, 0.137, 0.110

C#CCC=S, C4H4S:

9
C4H4S
S -2.2136 0.2740 -1.7336
H -0.6515 0.8959 1.1874
C 0.8159 -0.4325 0.5143
C 1.9479 -0.8441 0.5135
H -1.2700 -0.6921 0.7356
H 2.9438 -1.2113 0.5259
C -0.5523 0.0800 0.4653
C -0.8814 0.6246 -0.8992
H -0.1386 1.3058 -1.3092

Vibrational wavenumbers, cm⁻¹: 60, 179, 318, 362, 475, 651, 666, 746, 929, 961, 1012, 1156, 1211, 1289, 1404, 1462, 2179, 3030, 3102, 3114, 3464
Zero-point energy: 166.1 kJ/mol
Entropy at 298.15 K (vibrations below 60 cm^-1 counted as 60): 321.4 J/(mol K)
Rotational constants (GHz): 18.917, 1.713, 1.650